Conformers, calculated (gas phase, atoms numbered as in the SMILES, hydrogens last, from a machine-learned potential, ±0.4 kJ/mol)

C[C@@H](C=O)CCF

conformer  shape                                                  energy above the lowest (kJ/mol)
1          C1-C2-C3-O4 116°; C1-C2-C5-C6 169°; C2-C5-C6-F7 -61°   0.00
2          C1-C2-C3-O4 2°; C1-C2-C5-C6 66°; C2-C5-C6-F7 60°       3.42
3          C1-C2-C3-O4 133°; C1-C2-C5-C6 -56°; C2-C5-C6-F7 75°    5.37
4          C1-C2-C3-O4 119°; C1-C2-C5-C6 170°; C2-C5-C6-F7 -172°  5.52
5          C1-C2-C3-O4 -101°; C1-C2-C5-C6 176°; C2-C5-C6-F7 65°   6.52

CN(c1cnn[nH]1)[C@@H]1CS[C@@H]1[C@H](O)c1cccnn1

conformer  shape                                                                                                                                 energy above the lowest (kJ/mol)
1          C1-N2-C3-C4 20°; C1-N2-C8-C9 -138°; S10-C11-C12-O13 -44°; C11-C12-O13-H30 53°; C11-C12-C14-C15 139°; hydrogen bond N7-H···O13 1.95 Å  0.00
2          C1-N2-C3-C4 -13°; C1-N2-C8-C9 10°; S10-C11-C12-O13 -47°; C11-C12-O13-H30 56°; C11-C12-C14-C15 141°                                    4.72
3          C1-N2-C3-C4 171°; C1-N2-C8-C9 20°; S10-C11-C12-O13 -51°; C11-C12-O13-H30 59°; C11-C12-C14-C15 123°                                    14.48
4          C1-N2-C3-C4 -120°; C1-N2-C8-C9 -54°; S10-C11-C12-O13 -69°; C11-C12-O13-H30 -51°; C11-C12-C14-C15 128°                                 14.74
5          C1-N2-C3-C4 90°; C1-N2-C8-C9 -172°; S10-C11-C12-O13 65°; C11-C12-O13-H30 -51°; C11-C12-C14-C15 81°; hydrogen bond N7-H···N18 2.25 Å   17.10

CN(c1cnn[nH]1)[C@@H]1CS[C@H]1[C@@H](O)c1cccnn1

conformer  shape                                                                                                                                                                  energy above the lowest (kJ/mol)
1          C1-N2-C3-C4 -177°; C1-N2-C8-C9 71°; S10-C11-C12-O13 51°; C11-C12-O13-H30 -45°; C11-C12-C14-C15 -123°                                                                   0.00
2          C1-N2-C3-C4 -5°; C1-N2-C8-C9 70°; S10-C11-C12-O13 55°; C11-C12-O13-H30 -50°; C11-C12-C14-C15 -125°                                                                     1.28
3          C1-N2-C3-C4 -4°; C1-N2-C8-C9 33°; S10-C11-C12-O13 -66°; C11-C12-O13-H30 -56°; C11-C12-C14-C15 -99°; hydrogen bond N7-H···N19 2.06 Å                                    11.58
4          C1-N2-C3-C4 -17°; C1-N2-C8-C9 24°; S10-C11-C12-O13 163°; C11-C12-O13-H30 105°; C11-C12-C14-C15 75°; hydrogen bond N7-H···O13 2.00 Å; hydrogen bond O13-H···N19 1.96 Å  12.84

CN(c1cnn[nH]1)[C@@H]1CS[C@H]1[C@H](O)c1cccnn1

conformer  shape                                                                                                                                                                   energy above the lowest (kJ/mol)
1          C1-N2-C3-C4 -12°; C1-N2-C8-C9 40°; S10-C11-C12-O13 -63°; C11-C12-O13-H30 65°; C11-C12-C14-C15 103°; hydrogen bond N7-H···N19 2.16 Å                                     0.00
2          C1-N2-C3-C4 -15°; C1-N2-C8-C9 41°; S10-C11-C12-O13 -66°; C11-C12-O13-H30 66°; C11-C12-C14-C15 98°; hydrogen bond N7-H···N19 2.17 Å                                      0.08
3          C1-N2-C3-C4 -26°; C1-N2-C8-C9 54°; S10-C11-C12-O13 70°; C11-C12-O13-H30 -116°; C11-C12-C14-C15 -61°; hydrogen bond N7-H···O13 1.99 Å; hydrogen bond O13-H···N19 1.93 Å  3.64
4          C1-N2-C3-C4 -3°; C1-N2-C8-C9 51°; S10-C11-C12-O13 -67°; C11-C12-O13-H30 63°; C11-C12-C14-C15 87°                                                                        3.79
5          C1-N2-C3-C4 14°; C1-N2-C8-C9 -145°; S10-C11-C12-O13 -61°; C11-C12-O13-H30 64°; C11-C12-C14-C15 100°                                                                     9.91

C=CCC(=O)C[C@@H](O)[N+](=O)[O-]

conformer  shape                                                                                                                       energy above the lowest (kJ/mol)
1          C1-C2-C3-C4 127°; C2-C3-C4-O5 13°; C3-C4-C6-C7 -159°; C4-C6-C7-O8 -57°; C6-C7-O8-H20 52°; hydrogen bond O8-H···O5 1.97 Å    0.00
2          C1-C2-C3-C4 114°; C2-C3-C4-O5 99°; C3-C4-C6-C7 -174°; C4-C6-C7-O8 -54°; C6-C7-O8-H20 56°; hydrogen bond O8-H···O5 2.01 Å    0.97
3          C1-C2-C3-C4 -110°; C2-C3-C4-O5 131°; C3-C4-C6-C7 -160°; C4-C6-C7-O8 -58°; C6-C7-O8-H20 52°; hydrogen bond O8-H···O5 1.97 Å  1.88
4          C1-C2-C3-C4 -125°; C2-C3-C4-O5 -8°; C3-C4-C6-C7 144°; C4-C6-C7-O8 166°; C6-C7-O8-H20 170°                                   2.60
5          C1-C2-C3-C4 117°; C2-C3-C4-O5 113°; C3-C4-C6-C7 154°; C4-C6-C7-O8 164°; C6-C7-O8-H20 168°                                   3.36

CS(=O)(=O)Cn1cncc1C(=O)O

conformer  shape                                                                             energy above the lowest (kJ/mol)
1          C1-S2-C5-N6 63°; S2-C5-N6-C7 77°; C9-C10-C11-O12 -177°; C10-C11-O13-H21 -180°     0.00
2          C1-S2-C5-N6 -65°; S2-C5-N6-C7 92°; C9-C10-C11-O12 162°; C10-C11-O13-H21 178°      11.48
3          C1-S2-C5-N6 -165°; S2-C5-N6-C7 -81°; C9-C10-C11-O12 -172°; C10-C11-O13-H21 -179°  11.64
4          C1-S2-C5-N6 58°; S2-C5-N6-C7 76°; C9-C10-C11-O12 -1°; C10-C11-O13-H21 -178°       14.13